**Bond lengths and angles, computed (gas phase, atoms numbered as in the SMILES, hydrogens last)**

C=CCC(=O)CCC(=O)Oc1ccccc1:

bond     length (Å)
C1=C2    1.331
C2-C3    1.493
C3-C4    1.513
C4=O5    1.210
C4-C6    1.515
C6-C7    1.514
C7-C8    1.505
C8=O9    1.200
C8-O10   1.355
O10-C11  1.395
C11:C12  1.386
C12:C13  1.389
C13:C14  1.392
C14:C15  1.390
C15:C16  1.392
C16:C11  1.383

angle        value (degrees)
C1-C2-C3     123.6
C2-C3-C4     113.8
C3-C4-O5     122.6
C3-C4-C6     115.9
O5-C4-C6     121.5
C4-C6-C7     111.6
C6-C7-C8     110.4
C7-C8-O9     125.3
C7-C8-O10    110.6
O9-C8-O10    124.1
C8-O10-C11   116.8
O10-C11-C12  119.9
O10-C11-C16  118.2
C12-C11-C16  121.9

C=CCC(=O)CCC(=O)[N+](=O)[O-]:

bond     length (Å)
C1=C2    1.332
C2-C3    1.503
C3-C4    1.515
C4=O5    1.211
C4-C6    1.514
C6-C7    1.515
C7-C8    1.496
C8=O9    1.181
C8-N10   1.555
N10=O11  1.224
N10-O12  1.211

angle        value (degrees)
C1-C2-C3     124.0
C2-C3-C4     109.4
C3-C4-O5     122.0
C3-C4-C6     116.7
O5-C4-C6     121.2
C4-C6-C7     111.2
C6-C7-C8     110.3
C7-C8-O9     129.2
C7-C8-N10    113.6
O9-C8-N10    117.2
C8-N10-O11   116.0
C8-N10-O12   117.0
O11-N10-O12  127.0